Relaxed molecules, calculated positions (Å). Atoms in the order of the SMILES, hydrogens last

CC(C)(C)/N=C/C=C/C(F)F

Double bonds: N5=C6, C7=C8

Angles: C1–C2–C3 110°, C1–C2–C4 110°, C1–C2–N5 106°, C3–C2–C4 111°, C3–C2–N5 110°, C4–C2–N5 110°, C2–N5–C6 118°, N5–C6–C7 120°, C6–C7–C8 123°, C7–C8–C9 122°, C8–C9–F10 110°, C8–C9–F11 110°, F10–C9–F11 106°

N5=C6 E: C2 and C7 on opposite sides
C7=C8 E: C6 and C9 on opposite sides

{"atoms": ["C", "C", "C", "C", "N", "C", "C", "C", "C", "F", "F", "H", "H", "H", "H", "H", "H", "H", "H", "H", "H", "H", "H", "H"],
 "positions": [[-1.956, 2.148, 0.872], [-1.497, 0.948, 0.053], [-1.498, 1.307, -1.43], [-2.417, -0.24, 0.322], [-0.122, 0.64, 0.5], [0.484, -0.337, -0.046], [1.841, -0.679, 0.363], [2.52, -1.694, -0.176], [3.902, -2.031, 0.253], [4.748, -1.981, -0.813], [3.95, -3.309, 0.721], [-1.936, 1.906, 1.934], [-2.97, 2.436, 0.596], [-1.291, 2.994, 0.704], [-1.2, 0.461, -2.048], [-2.498, 1.613, -1.738], [-0.812, 2.133, -1.621], [-3.444, 0.02, 0.066], [-2.382, -0.515, 1.375], [-2.131, -1.109, -0.271], [0.043, -0.96, -0.831], [2.277, -0.059, 1.138], [2.097, -2.321, -0.95], [4.289, -1.37, 1.027]]}

C=CCCC(=O)O/N=C/C(N)=O

Double bonds: C1=C2, C5=O6, N8=C9, C10=O12

Angles: C1–C2–C3 124°, C2–C3–C4 112°, C3–C4–C5 112°, C4–C5–O6 127°, C4–C5–O7 109°, O6–C5–O7 124°, C5–O7–N8 112°, O7–N8–C9 110°, N8–C9–C10 118°, C9–C10–N11 115°, C9–C10–O12 120°, N11–C10–O12 125°

N8=C9 E: O7 and C10 on opposite sides

{"atoms": ["C", "C", "C", "C", "C", "O", "O", "N", "C", "C", "N", "O", "H", "H", "H", "H", "H", "H", "H", "H", "H", "H"],
 "positions": [[2.532, 2.239, 2.645], [1.402, 1.642, 2.266], [1.04, 0.235, 2.627], [0.941, -0.674, 1.405], [-0.211, -0.304, 0.511], [-1.122, 0.418, 0.773], [-0.062, -0.962, -0.693], [-1.125, -0.713, -1.568], [-0.933, -1.311, -2.674], [-1.965, -1.164, -3.748], [-3.03, -0.403, -3.427], [-1.799, -1.717, -4.819], [3.258, 1.725, 3.261], [2.756, 3.255, 2.355], [0.689, 2.183, 1.654], [1.792, -0.172, 3.304], [0.082, 0.223, 3.147], [0.784, -1.712, 1.705], [1.859, -0.652, 0.818], [-0.066, -1.922, -2.893], [-3.085, 0.039, -2.527], [-3.739, -0.253, -4.121]]}

N[C@H](C=O)CCCl

Double bond: C3=O4

Angles: N1–C2–C3 114°, N1–C2–C5 110°, C3–C2–C5 108°, C2–C3–O4 124°, C2–C5–C6 112°, C5–C6–Cl7 111°

C2 [C@H]: H10, C3, C5 anticlockwise seen from N1

{"atoms": ["N", "C", "C", "O", "C", "C", "Cl", "H", "H", "H", "H", "H", "H", "H", "H"],
 "positions": [[-0.285, -1.021, 1.24], [-0.58, 0.058, 0.318], [-1.939, -0.047, -0.342], [-2.666, -1.003, -0.228], [0.479, 0.124, -0.785], [1.851, 0.456, -0.245], [1.904, 2.132, 0.387], [-0.714, -1.872, 0.895], [-0.718, -0.842, 2.135], [-0.556, 1.011, 0.854], [-2.226, 0.808, -0.979], [0.534, -0.855, -1.268], [0.196, 0.854, -1.547], [2.107, -0.199, 0.582], [2.609, 0.399, -1.018]]}

C=C/C=C(/C=O)C(=O)[N+](=O)[O-]

Double bonds: C1=C2, C3=C4, C5=O6, C7=O8, N9=O10

Angles: C1–C2–C3 121°, C2–C3–C4 127°, C3–C4–C5 119°, C3–C4–C7 122°, C5–C4–C7 118°, C4–C5–O6 123°, C4–C7–O8 129°, C4–C7–N9 113°, O8–C7–N9 118°, C7–N9–O10 118°, C7–N9–O11 114°, O10–N9–O11 128°

C3=C4 Z: C2 and C7 on the same side

{"atoms": ["C", "C", "C", "C", "C", "O", "C", "O", "N", "O", "O", "H", "H", "H", "H", "H"],
 "positions": [[0.299, -2.798, -1.311], [0.45, -1.732, -0.513], [-0.503, -0.647, -0.539], [-0.471, 0.491, 0.186], [-1.568, 1.468, 0.052], [-1.716, 2.408, 0.796], [0.594, 0.769, 1.169], [1.154, 0.016, 1.897], [1.074, 2.23, 1.148], [1.39, 2.732, 2.202], [1.154, 2.72, 0.031], [1.008, -3.613, -1.301], [-0.541, -2.874, -1.988], [1.284, -1.672, 0.171], [-1.33, -0.753, -1.236], [-2.279, 1.255, -0.765]]}